Computed electron affinities of radicals (gas phase, 298.15 K, machine-learned potential, ±0.5 kcal/mol):

| radical | anion | electron affinity (kcal/mol) |
| --- | --- | --- |
| [CH2]S(=O)C1CC1Cl | [CH2-]S(=O)C1CC1Cl | 48.1 |
| CS(=O)[C]1CC1Cl | CS(=O)[C-]1CC1Cl | 55.6 |
| [NH]CC1CCOC1 | [NH-]CC1CCOC1 | 21.3 |
| [O]c1ncnc(C=O)n1 | O=Cc1ncnc([O-])n1 | 107.1 |
| CN(C)CC#CC[O] | CN(C)CC#CC[O-] | 49.6 |
| [NH]C(=O)C=CB(O)O | [NH-]C(=O)C=CB(O)O | 87.2 |
| NC(=O)C=CB([O])O | NC(=O)C=CB([O-])O | 76.6 |